Calculated reaction thermochemistry (isolated molecules, 298.15 K, from a machine-learned potential, ±0.7 kcal/mol):

reaction: type; reaction enthalpy (kcal/mol)
C#Cc1ccc(C2CC2)nn1 + ClCl (chlorine) = C#Cc1nnc(C2CC2)cc1Cl + Cl (hydrogen chloride): chlorination of the aromatic ring; -27.7
C#Cc1ccc(C2CC2)nn1 + [H][H] (hydrogen) = C#Cc1ccc(C(C)C)nn1: opening of the three-membered ring with hydrogen; -35.5
C#Cc1ccc(C2CC2)nn1 + ClCl (chlorine) = C#Cc1ccc(C2CC2Cl)nn1 + Cl (hydrogen chloride): chlorination of a saturated carbon; -28.0
C#Cc1ccc(C2CC2)nn1 + O[N+](=O)[O-] (nitric acid) = C#Cc1nnc(C2CC2)cc1[N+](=O)[O-] + O (water): nitration of the aromatic ring with nitric acid; -22.2